# Bond strengths of CC(C)(CC(F)(F)F)C1CC1 (calculated, isolated molecules, 298.15 K, ±0.5 kcal/mol)

bond	radicals formed	bond dissociation enthalpy (kcal/mol)
C-C	methyl radical, [CH3] + C[C](CC(F)(F)F)C1CC1	82.5
C-C	C[C](C)C1CC1 + [CH2]C(F)(F)F	85.9
C-C	[CH2]C(C)(C)C1CC1 + F[C](F)F	100.1
C-F	CC(C)(C[C](F)F)C1CC1 + fluorine atom, [F]	126.3
C-C	C[C](C)CC(F)(F)F + [CH]1CC1	92.6
C-H	[CH2]C(C)(CC(F)(F)F)C1CC1 + hydrogen atom, [H]	101.7
C-H	CC(C)([CH]C(F)(F)F)C1CC1 + hydrogen atom, [H]	101.3
C-H	CC(C)(CC(F)(F)F)[C]1CC1 + hydrogen atom, [H]	105.6
C-H	CC(C)(CC(F)(F)F)C1[CH]C1 + hydrogen atom, [H]	108.3